Reaction thermochemistry (computed, gas phase, 298.15 K, ±3 kJ/mol)

reaction                                          type                                heat of reaction (kJ/mol)  ΔG (kJ/mol)  log10 K
COCC(=O)OC(C)C + O -> CC(C)O + COCC(=O)O          hydrolysis of the C(=O)-O bond      20                         12           -2.2
COCC(=O)OC(C)C + ClCl -> COCC(=O)OC(C)(C)Cl + Cl  chlorination of a saturated carbon  -121                       -116         20.4
COCC(=O)OC(C)C + ClCl -> CC(C)OC(=O)COCCl + Cl    chlorination of a saturated carbon  -128                       -126         22.0
COCC(=O)OC(C)C + C -> CC(C)OC=O + CCOC            exchange of groups with methane     25                         16           -2.9